Bond dissociation enthalpy by substituent, computed (gas phase, 298.15 K, machine-learned potential, ±2 kJ/mol):

| substituent | molecule | product | bond dissociation enthalpy (kJ/mol) |
| --- | --- | --- | --- |
| acetyl | CC(=O)c1c[nH]c2cc(C)ccc12 | CC(=O)c1c[nH]c2cc(C)[c]cc12 + [H] | 472 |
| formyl | Cc1ccc2c(C=O)c[nH]c2c1 | Cc1[c]cc2c(C=O)c[nH]c2c1 + [H] | 472 |
| mercapto | Cc1ccc2c(S)c[nH]c2c1 | Cc1[c]cc2c(S)c[nH]c2c1 + [H] | 472 |
| carbamoyl | Cc1ccc2c(C(N)=O)c[nH]c2c1 | Cc1[c]cc2c(C(N)=O)c[nH]c2c1 + [H] | 472 |
| ethynyl | C#Cc1c[nH]c2cc(C)ccc12 | C#Cc1c[nH]c2cc(C)[c]cc12 + [H] | 472 |
| acetoxy | CC(=O)Oc1c[nH]c2cc(C)ccc12 | CC(=O)Oc1c[nH]c2cc(C)[c]cc12 + [H] | 473 |
| chloro | Cc1ccc2c(Cl)c[nH]c2c1 | Cc1[c]cc2c(Cl)c[nH]c2c1 + [H] | 473 |
| methylsulfonyl | Cc1ccc2c(S(C)(=O)=O)c[nH]c2c1 | Cc1[c]cc2c(S(C)(=O)=O)c[nH]c2c1 + [H] | 473 |
| trifluoromethyl | Cc1ccc2c(C(F)(F)F)c[nH]c2c1 | Cc1[c]cc2c(C(F)(F)F)c[nH]c2c1 + [H] | 473 |
| acetamido | CC(=O)Nc1c[nH]c2cc(C)ccc12 | CC(=O)Nc1c[nH]c2cc(C)[c]cc12 + [H] | 473 |
| fluoro | Cc1ccc2c(F)c[nH]c2c1 | Cc1[c]cc2c(F)c[nH]c2c1 + [H] | 473 |
| hydroxy | Cc1ccc2c(O)c[nH]c2c1 | Cc1[c]cc2c(O)c[nH]c2c1 + [H] | 473 |

| substituent | molecule | product | bond dissociation enthalpy (kJ/mol) |
| --- | --- | --- | --- |
| amino | Nc1cccc(C(=O)OCCc2ccccc2)c1 | Nc1c[c]cc(C(=O)OCCc2ccccc2)c1 + [H] | 472 |
| methyl | Cc1cccc(C(=O)OCCc2ccccc2)c1 | Cc1c[c]cc(C(=O)OCCc2ccccc2)c1 + [H] | 472 |
| H | O=C(OCCc1ccccc1)c1ccccc1 | O=C(OCCc1ccccc1)c1c[c]ccc1 + [H] | 472 |
| hydroxy | O=C(OCCc1ccccc1)c1cccc(O)c1 | O=C(OCCc1ccccc1)c1c[c]cc(O)c1 + [H] | 473 |
| mercapto | O=C(OCCc1ccccc1)c1cccc(S)c1 | O=C(OCCc1ccccc1)c1c[c]cc(S)c1 + [H] | 473 |
| bromo | O=C(OCCc1ccccc1)c1cccc(Br)c1 | O=C(OCCc1ccccc1)c1c[c]cc(Br)c1 + [H] | 473 |
| chloro | O=C(OCCc1ccccc1)c1cccc(Cl)c1 | O=C(OCCc1ccccc1)c1c[c]cc(Cl)c1 + [H] | 474 |
| fluoro | O=C(OCCc1ccccc1)c1cccc(F)c1 | O=C(OCCc1ccccc1)c1c[c]cc(F)c1 + [H] | 474 |

| substituent | molecule | product | bond dissociation enthalpy (kJ/mol) |
| --- | --- | --- | --- |
| cyclopropyl | NC(=O)N1CCC(C2CC2)CC1 | NC(=O)N1[CH]CC(C2CC2)CC1 + [H] | 382 |
| tert-butyl | CC(C)(C)C1CCN(C(N)=O)CC1 | CC(C)(C)C1C[CH]N(C(N)=O)CC1 + [H] | 382 |
| methyl | CC1CCN(C(N)=O)CC1 | CC1C[CH]N(C(N)=O)CC1 + [H] | 384 |
| cyano | N#CC1CCN(C(N)=O)CC1 | N#CC1C[CH]N(C(N)=O)CC1 + [H] | 384 |
| amino | NC(=O)N1CCC(N)CC1 | NC(=O)N1[CH]CC(N)CC1 + [H] | 388 |
| hydroxy | NC(=O)N1CCC(O)CC1 | NC(=O)N1[CH]CC(O)CC1 + [H] | 388 |
| phenyl | NC(=O)N1CCC(c2ccccc2)CC1 | NC(=O)N1[CH]CC(c2ccccc2)CC1 + [H] | 389 |
| fluoro | NC(=O)N1CCC(F)CC1 | NC(=O)N1[CH]CC(F)CC1 + [H] | 393 |
| trifluoromethyl | NC(=O)N1CCC(C(F)(F)F)CC1 | NC(=O)N1[CH]CC(C(F)(F)F)CC1 + [H] | 394 |
| benzyl | NC(=O)N1CCC(Cc2ccccc2)CC1 | NC(=O)N1[CH]CC(Cc2ccccc2)CC1 + [H] | 394 |
| hydroxymethyl | NC(=O)N1CCC(CO)CC1 | NC(=O)N1[CH]CC(CO)CC1 + [H] | 394 |
| bromo | NC(=O)N1CCC(Br)CC1 | NC(=O)N1[CH]CC(Br)CC1 + [H] | 398 |